## Computed conformers (isolated molecules, atoms numbered as in the SMILES, hydrogens last, machine-learned potential, ±0.4 kJ/mol)

### COc1cc(/C=N/c2ccc[nH]2)cc([C@H](OC)C2CCSCC2)c1

| conformer | shape | relative energy (kJ/mol) |
| --- | --- | --- |
| 1 | C1-O2-C3-C4 0°; C4-C5-C6-N7 179°; C6-N7-C8-C9 -3°; C13-C14-C15-O16 -135°; C14-C15-O16-C17 67°; C15 on C18 equatorial | 0.0 |
| 2 | C1-O2-C3-C4 0°; C4-C5-C6-N7 178°; C6-N7-C8-C9 -6°; C13-C14-C15-O16 47°; C14-C15-O16-C17 67°; C15 on C18 equatorial | 0.8 |
| 3 | C1-O2-C3-C4 -179°; C4-C5-C6-N7 179°; C6-N7-C8-C9 1°; C13-C14-C15-O16 23°; C14-C15-O16-C17 74°; C15 on C18 equatorial | 2.7 |
| 4 | C1-O2-C3-C4 0°; C4-C5-C6-N7 -178°; C6-N7-C8-C9 2°; C13-C14-C15-O16 28°; C14-C15-O16-C17 72°; C15 on C18 equatorial | 2.8 |
| 5 | C1-O2-C3-C4 0°; C4-C5-C6-N7 178°; C6-N7-C8-C9 -9°; C13-C14-C15-O16 31°; C14-C15-O16-C17 157°; C15 on C18 equatorial | 12.6 |

### COc1cc(/C=N\c2ccc[nH]2)cc([C@H](OC)C2CCSCC2)c1

| conformer | shape | relative energy (kJ/mol) |
| --- | --- | --- |
| 1 | C1-O2-C3-C4 179°; C4-C5-C6-N7 -121°; C6-N7-C8-C9 23°; C13-C14-C15-O16 39°; C14-C15-O16-C17 68°; C15 on C18 equatorial | 0.0 |
| 2 | C1-O2-C3-C4 180°; C4-C5-C6-N7 -128°; C6-N7-C8-C9 23°; C13-C14-C15-O16 -126°; C14-C15-O16-C17 66°; C15 on C18 equatorial | 1.0 |
| 3 | C1-O2-C3-C4 1°; C4-C5-C6-N7 -31°; C6-N7-C8-C9 135°; C13-C14-C15-O16 49°; C14-C15-O16-C17 67°; C15 on C18 equatorial | 4.8 |
| 4 | C1-O2-C3-C4 1°; C4-C5-C6-N7 -36°; C6-N7-C8-C9 -27°; C13-C14-C15-O16 -161°; C14-C15-O16-C17 76°; C15 on C18 equatorial | 4.9 |
| 5 | C1-O2-C3-C4 -180°; C4-C5-C6-N7 -49°; C6-N7-C8-C9 -20°; C13-C14-C15-O16 -145°; C14-C15-O16-C17 70°; C15 on C18 equatorial | 7.0 |

### COc1cc(C=O)cc(/C=N\O)c1

| conformer | shape | relative energy (kJ/mol) |
| --- | --- | --- |
| 1 | C1-O2-C3-C4 1°; C4-C5-C6-O7 0°; C8-C9-C10-N11 1°; C10-N11-O12-H21 180° | 0.0 |
| 2 | C1-O2-C3-C4 1°; C4-C5-C6-O7 0°; C8-C9-C10-N11 -180°; C10-N11-O12-H21 -180° | 0.9 |
| 3 | C1-O2-C3-C4 179°; C4-C5-C6-O7 -180°; C8-C9-C10-N11 180°; C10-N11-O12-H21 -180° | 1.7 |
| 4 | C1-O2-C3-C4 -1°; C4-C5-C6-O7 180°; C8-C9-C10-N11 0°; C10-N11-O12-H21 180° | 6.5 |

### COc1cc(CC(=O)O)no1

| conformer | shape | relative energy (kJ/mol) |
| --- | --- | --- |
| 1 | C1-O2-C3-C4 0°; C4-C5-C6-C7 -48°; C5-C6-C7-O8 28°; C6-C7-O9-H18 -177° | 0.0 |
| 2 | C1-O2-C3-C4 -178°; C4-C5-C6-C7 55°; C5-C6-C7-O8 -11°; C6-C7-O9-H18 179° | 2.6 |
| 3 | C1-O2-C3-C4 0°; C4-C5-C6-C7 -60°; C5-C6-C7-O8 -116°; C6-C7-O9-H18 -180° | 3.8 |
| 4 | C1-O2-C3-C4 0°; C4-C5-C6-C7 -139°; C5-C6-C7-O8 152°; C6-C7-O9-H18 7°; hydrogen bond O9-H···N10 1.84 Å | 5.9 |

### COc1cc(C[C@H]2CCO[C@H]3CCCCC[C@@H]3C2)n[nH]1

| conformer | shape | relative energy (kJ/mol) |
| --- | --- | --- |
| 1 | C1-O2-C3-C4 0°; C4-C5-C6-C7 118°; C5-C6-C7-C8 173° | 0.0 |
| 2 | C1-O2-C3-C4 2°; C4-C5-C6-C7 127°; C5-C6-C7-C8 173° | 0.2 |
| 3 | C1-O2-C3-C4 0°; C4-C5-C6-C7 -103°; C5-C6-C7-C8 61° | 2.1 |
| 4 | C1-O2-C3-C4 -1°; C4-C5-C6-C7 -137°; C5-C6-C7-C8 62° | 2.4 |
| 5 | C1-O2-C3-C4 1°; C4-C5-C6-C7 74°; C5-C6-C7-C8 65° | 9.4 |

### COc1cc(C[C@H]2CCO[C@@H]3CCCCC[C@H]3C2)n[nH]1

| conformer | shape | relative energy (kJ/mol) |
| --- | --- | --- |
| 1 | C1-O2-C3-C4 -1°; C4-C5-C6-C7 -61°; C5-C6-C7-C8 170° | 0.0 |
| 2 | C1-O2-C3-C4 -1°; C4-C5-C6-C7 -63°; C5-C6-C7-C8 171° | 0.0 |
| 3 | C1-O2-C3-C4 0°; C4-C5-C6-C7 -66°; C5-C6-C7-C8 168° | 0.1 |
| 4 | C1-O2-C3-C4 -1°; C4-C5-C6-C7 138°; C5-C6-C7-C8 169° | 3.7 |
| 5 | C1-O2-C3-C4 0°; C4-C5-C6-C7 162°; C5-C6-C7-C8 167° | 3.7 |